# Computed bond lengths and angles (gas phase, atoms numbered as in the SMILES, hydrogens last)

## C[C@@]1(/C=C/c2ccccc2)C[C@@H](OC(F)(F)F)[C@@]1(N)[N+](=O)[O-]

bond	length (Å)
C1-C2	1.516
C2-C3	1.501
C3=C4	1.338
C4-C5	1.469
C5:C6	1.397
C6:C7	1.390
C7:C8	1.389
C8:C9	1.393
C9:C10	1.387
C2-C11	1.562
C11-C12	1.523
C12-O13	1.419
O13-C14	1.339
C14-F15	1.337
C14-F16	1.315
C14-F17	1.345
C12-C18	1.551
C18-N19	1.409
C18-N20	1.538
N20=O21	1.220
N20-O22	1.219
C18-C2	1.585
C10:C5	1.400

angle	value (degrees)
C1-C2-C3	113.5
C1-C2-C11	116.0
C1-C2-C18	117.3
C3-C2-C11	110.9
C3-C2-C18	108.5
C11-C2-C18	88.0
C2-C3-C4	125.4
C3-C4-C5	125.9
C4-C5-C6	118.6
C4-C5-C10	123.1
C6-C5-C10	118.3
C5-C6-C7	121.1
C6-C7-C8	120.0
C7-C8-C9	119.5

## C[C@@]1(/C=C/c2ccccc2)C[C@H](OC(F)(F)F)[C@@]1(N)[N+](=O)[O-]

bond	length (Å)
C1-C2	1.521
C2-C3	1.494
C3=C4	1.338
C4-C5	1.468
C5:C6	1.397
C6:C7	1.390
C7:C8	1.389
C8:C9	1.393
C9:C10	1.387
C2-C11	1.560
C11-C12	1.526
C12-O13	1.422
O13-C14	1.342
C14-F15	1.343
C14-F16	1.318
C14-F17	1.332
C12-C18	1.534
C18-N19	1.411
C18-N20	1.532
N20=O21	1.220
N20-O22	1.221
C18-C2	1.578
C10:C5	1.400

angle	value (degrees)
C1-C2-C3	114.1
C1-C2-C11	111.5
C1-C2-C18	112.8
C3-C2-C11	115.3
C3-C2-C18	114.3
C11-C2-C18	85.8
C2-C3-C4	125.3
C3-C4-C5	125.9
C4-C5-C6	118.6
C4-C5-C10	123.0
C6-C5-C10	118.4
C5-C6-C7	121.1
C6-C7-C8	120.0
C7-C8-C9	119.6

## C[C@@]1(/C=C\c2ccccc2)C[C@@H](OC(F)(F)F)[C@@]1(N)[N+](=O)[O-]

bond	length (Å)
C1-C2	1.525
C2-C3	1.506
C3=C4	1.340
C4-C5	1.477
C5:C6	1.398
C6:C7	1.389
C7:C8	1.391
C8:C9	1.390
C9:C10	1.390
C2-C11	1.560
C11-C12	1.521
C12-O13	1.421
O13-C14	1.337
C14-F15	1.337
C14-F16	1.347
C14-F17	1.316
C12-C18	1.543
C18-N19	1.411
C18-N20	1.541
N20=O21	1.219
N20-O22	1.221
C18-C2	1.590
C10:C5	1.396

angle	value (degrees)
C1-C2-C3	110.1
C1-C2-C11	117.5
C1-C2-C18	115.8
C3-C2-C11	115.2
C3-C2-C18	108.7
C11-C2-C18	87.7
C2-C3-C4	129.7
C3-C4-C5	129.4
C4-C5-C6	119.3
C4-C5-C10	122.2
C6-C5-C10	118.5
C5-C6-C7	120.8
C6-C7-C8	120.1
C7-C8-C9	119.6

## CC[C@@H]1CC[C@@H](C[C@@H]2COC[C@@]3(C(=O)O)CCCC[C@@H]23)CNC1

bond	length (Å)
C1-C2	1.523
C2-C3	1.531
C3-C4	1.530
C4-C5	1.526
C5-C6	1.528
C6-C7	1.532
C7-C8	1.535
C8-C9	1.521
C9-O10	1.415
O10-C11	1.407
C11-C12	1.541
C12-C13	1.519
C13=O14	1.204
C13-O15	1.353
C12-C16	1.531
C16-C17	1.526
C17-C18	1.525
C18-C19	1.526
C19-C20	1.530
C6-C21	1.537
C21-N22	1.458
N22-C23	1.459
C23-C3	1.530
C20-C8	1.537
C20-C12	1.546

angle	value (degrees)
C1-C2-C3	113.7
C2-C3-C4	109.7
C2-C3-C23	109.9
C4-C3-C23	111.1
C3-C4-C5	116.7
C4-C5-C6	116.4
C5-C6-C7	109.8
C5-C6-C21	110.9
C7-C6-C21	109.1
C6-C7-C8	114.5
C7-C8-C9	110.1
C7-C8-C20	111.9
C9-C8-C20	109.4
C8-C9-O10	112.2